# Computed geometry (gas phase, Å, at the energy minimum)

23
C9H12O2
O 0.287 -0.276 2.730
H 1.178 -1.471 -2.278
H -1.285 1.937 2.216
C 1.445 1.503 0.112
C -2.044 -1.589 -1.729
C -0.178 -1.514 -0.583
H -0.620 0.953 0.010
H 1.648 -1.461 0.451
O -1.536 -1.565 -0.466
H 0.374 -2.304 1.324
H 1.773 0.748 -0.601
C 0.126 1.121 0.792
H -1.162 -1.569 -3.712
H 1.323 2.441 -0.428
C 0.174 -1.505 -1.894
C -1.047 -1.555 -2.643
C 0.583 -1.446 0.687
C -0.349 2.212 1.734
H -3.114 -1.637 -1.803
H 2.228 1.643 0.858
H -0.498 3.141 1.184
C 0.308 -0.195 1.523
H 0.386 2.387 2.518
SMILES: CC(C)C(=O)Cc1ccco1

18
C5H8O3S2
S 1.028 0.742 -1.882
H -0.526 -3.360 -0.909
S -1.242 -1.143 -0.626
H -1.643 1.608 -0.384
C -0.360 0.039 0.423
O -0.204 2.333 0.905
H 2.152 1.470 -1.869
C 0.986 0.552 -0.065
C -1.170 1.328 0.558
O 2.010 2.624 0.697
H 0.863 -2.248 -0.822
C 1.039 1.945 0.549
H -0.021 -2.719 0.677
H 1.831 -0.044 0.265
C -0.101 -2.506 -0.387
O -2.478 -1.464 0.125
H -0.250 -0.440 1.398
H -1.913 1.282 1.345
SMILES: C[S@@](=O)[C@@H]1COC(=O)[C@@H]1S

18
C5H8O3S2
C -0.230 0.266 -2.522
H -1.102 -2.238 1.278
H 0.648 -2.164 0.945
O -0.054 -0.871 2.384
H 1.345 0.598 0.330
H 0.292 1.150 -2.161
C -0.248 -1.580 1.153
C 0.263 0.419 2.150
O 1.673 -1.120 -1.332
H 0.105 0.016 -3.525
S -0.386 2.294 0.235
C 0.300 0.673 0.648
S 0.199 -1.138 -1.492
H 0.025 2.866 1.375
H -1.309 0.412 -2.513
O 0.477 1.207 3.021
C -0.469 -0.507 0.081
H -1.528 -0.283 -0.054
SMILES: C[S@@](=O)[C@H]1COC(=O)[C@@H]1S

18
C5H8O3S2
H 1.697 -1.404 0.033
C -0.793 0.806 1.650
H -0.199 -2.370 -1.061
C 0.880 0.285 -1.100
C 0.817 -0.764 -0.002
O 0.393 -1.377 2.503
C -0.432 -1.548 -0.386
H 1.367 -0.154 -1.975
S 0.724 -0.155 1.728
S 1.706 1.840 -0.686
H -1.616 0.177 1.319
H 0.991 2.549 -1.571
H -0.964 -1.929 0.483
O -1.078 1.392 -2.051
O -1.283 -0.616 -1.079
H -0.966 1.133 2.672
H -0.657 1.670 1.002
C -0.586 0.466 -1.479
SMILES: C[S@@](=O)[C@H]1COC(=O)[C@H]1S

26
C10H12N2O2
H 3.500 -1.793 0.777
C -3.291 2.646 -0.604
H -0.442 -0.698 -0.501
C 1.015 1.150 0.475
C 0.255 -2.633 -1.130
H -0.663 -2.856 -1.656
C 1.561 -1.121 0.186
H 1.490 1.936 2.270
C 2.450 -3.272 -0.394
H -3.177 3.658 -0.225
C -0.214 1.464 1.235
C -2.282 1.684 -0.031
H -0.512 0.751 1.992
H -4.287 2.278 -0.374
H 1.102 1.419 -0.572
C 1.279 -3.569 -1.087
H 3.255 -3.992 -0.353
N 1.013 2.237 1.428
O -2.366 0.477 -0.187
C 2.597 -2.048 0.241
H 1.169 -4.521 -1.585
H -1.173 3.243 0.744
C 0.381 -1.400 -0.491
N -1.259 2.245 0.664
O 1.778 0.060 0.866
H -3.180 2.656 -1.687
SMILES: CC(=O)N[C@@H]1N[C@H]1Oc1ccccc1